Distorted molecules, calculated positions (bohr) and forces (hartree/bohr, ±0.00018). Atoms in the order of the SMILES, hydrogens last

**C=C[C@H](N/C=C\CN)C(F)F**

Energy above the relaxed shape: 0.0236 hartree

Positions:
C1 -1.495 -1.779 5.088
C2 0.610 -2.669 4.042
C3 1.936 -1.456 1.841
N4 0.449 0.491 0.670
C5 1.622 2.270 -0.843
C6 0.616 3.374 -2.894
C7 -1.884 2.647 -4.025
N8 -3.851 2.370 -2.080
C9 2.837 -3.345 -0.282
F10 4.331 -5.140 0.990
F11 0.679 -4.755 -0.909
H12 -2.350 -2.736 6.673
H13 -2.395 -0.083 4.392
H14 1.487 -4.369 4.767
H15 3.703 -0.607 2.504
H16 -1.313 0.012 0.100
H17 3.480 2.837 -0.190
H18 1.697 4.845 -3.804
H19 -1.719 0.814 -4.967
H20 -2.386 4.019 -5.486
H21 -4.076 4.033 -1.159
H22 -5.527 1.949 -2.893
H23 3.656 -2.620 -1.729

Forces:
C1 0.0004 0.0012 -0.0015
C2 0.0035 -0.0067 -0.0068
C3 0.0134 0.0035 -0.0264
N4 -0.0017 0.0042 0.0014
C5 -0.0004 -0.0001 0.0016
C6 -0.0002 -0.0005 -0.0006
C7 -0.0004 0.0002 -0.0004
N8 0.0008 0.0007 0.0004
C9 -0.0932 -0.0850 0.1638
F10 0.0004 0.0195 -0.0236
F11 0.0229 0.0183 -0.0121
H12 0.0005 0.0000 0.0005
H13 -0.0002 -0.0002 -0.0001
H14 -0.0001 0.0003 -0.0001
H15 -0.0002 0.0021 0.0022
H16 0.0000 -0.0003 0.0001
H17 0.0000 0.0001 0.0001
H18 0.0002 0.0003 -0.0001
H19 0.0000 -0.0002 0.0001
H20 0.0002 0.0000 0.0002
H21 0.0001 -0.0002 -0.0001
H22 -0.0006 -0.0003 -0.0004
H23 0.0549 0.0430 -0.0982

**C=C[C@H](OC(=O)CS)C(N)=O**

Energy above the relaxed shape: 0.2619 hartree

Positions:
C1 2.166 5.423 -2.957
C2 1.606 2.714 -2.748
C3 0.080 1.560 -0.696
O4 1.143 -0.340 0.677
C5 0.313 -0.930 3.039
O6 -1.470 -0.005 3.969
C7 1.610 -2.861 4.134
S8 0.645 -6.097 2.819
C9 -2.460 0.610 -2.037
N10 -2.493 -1.947 -2.521
O11 -4.360 1.788 -2.676
H12 3.058 5.695 -4.088
H13 0.990 6.713 -1.363
H14 2.684 1.583 -3.673
H15 -0.687 3.274 0.569
H16 1.476 -3.358 6.015
H17 3.591 -2.822 3.712
H18 -2.043 -5.845 3.992
H19 -3.944 -2.639 -3.269
H20 -1.025 -3.028 -1.181

Forces:
C1 -0.3998 -0.1946 0.4789
C2 -0.0171 0.1525 0.0735
C3 -0.0918 0.0773 -0.0007
O4 0.0419 -0.0228 0.0042
C5 -0.0341 0.0488 -0.0487
O6 -0.0480 0.0356 0.0206
C7 0.0715 -0.1112 -0.0075
S8 -0.0571 0.0274 0.0237
C9 -0.0371 -0.0287 -0.0079
N10 0.1504 0.0075 0.0969
O11 0.0352 0.0173 0.0113
H12 0.3319 0.1315 -0.4172
H13 0.0429 -0.0300 -0.0585
H14 0.0640 -0.0744 -0.0710
H15 0.0178 -0.0407 -0.0204
H16 -0.0137 0.0148 0.0418
H17 0.0119 0.0009 -0.0059
H18 0.0574 -0.0076 -0.0262
H19 -0.0602 -0.0336 -0.0242
H20 -0.0660 0.0297 -0.0629